## Bond dissociation enthalpy by substituent, calculated (gas phase, 298.15 K, ±0.02 eV)

substituent: molecule, product, bond dissociation enthalpy (eV)
- trifluoromethyl: CCC(O)(CC(F)(F)F)OC, [CH2]OC(O)(CC)CC(F)(F)F + [H], 4.221
- dimethylphosphino: CCC(O)(CP(C)C)OC, [CH2]OC(O)(CC)CP(C)C + [H], 4.168
- carboxy: CCC(O)(CC(=O)O)OC, [CH2]OC(O)(CC)CC(=O)O + [H], 4.181
- 4-aminophenyl: CCC(O)(Cc1ccc(N)cc1)OC, [CH2]OC(O)(CC)Cc1ccc(N)cc1 + [H], 4.162
- 2-thienyl: CCC(O)(Cc1cccs1)OC, [CH2]OC(O)(CC)Cc1cccs1 + [H], 4.159
- silyl: CCC(O)(C[SiH3])OC, [CH2]OC(O)(CC)C[SiH3] + [H], 4.211
- 4-chlorophenyl: CCC(O)(Cc1ccc(Cl)cc1)OC, [CH2]OC(O)(CC)Cc1ccc(Cl)cc1 + [H], 4.225
- nitro: CCC(O)(C[N+](=O)[O-])OC, [CH2]OC(O)(CC)C[N+](=O)[O-] + [H], 4.208
- cyclopropyl: CCC(O)(CC1CC1)OC, [CH2]OC(O)(CC)CC1CC1 + [H], 4.165
- H: CCC(C)(O)OC, [CH2]OC(C)(O)CC + [H], 4.190